Computed tautomers (isolated molecules, 298.15 K, ±0.4 kcal/mol)

| tautomer A | tautomer B | ΔH (A to B) (kcal/mol) | ΔG (A to B) (kcal/mol) |
| --- | --- | --- | --- |
| N#CC1C=C(O)N(O)C1 | N#CC1CC(=O)N(O)C1 | -20.5 | -20.7 |
| O=C(O)C1CC(C2CC2)CC=C1O | O=C(O)C1CC(C2CC2)CCC1=O | -9.1 | -9.0 |
| O=C(O)C1=C(O)CCC(C2CC2)C1 | O=C(O)C1CC(C2CC2)CCC1=O | 3.2 | 2.9 |
| OC1=CCC(C2CC2)CC1=C(O)O | O=C(O)C1CC(C2CC2)CCC1=O | -25.6 | -25.3 |
| CCc1cc(Br)n[nH]1 | CCc1cc(Br)[nH]n1 | 0.6 | 0.5 |
| CC(O)=CC(O)=CCl | CC(=O)C=C(O)CCl | -13.2 | -13.6 |
| CC(=O)CC(O)=CCl | CC(=O)C=C(O)CCl | -10.1 | -9.8 |
| C=C(O)CC(=O)CCl | CC(=O)C=C(O)CCl | -14.7 | -14.7 |
| C=C(O)C=C(O)CCl | CC(=O)C=C(O)CCl | -18.0 | -18.3 |
| CC(O)=CN1C=CCC1 | CC(=O)CN1C=CCC1 | -5.2 | -5.8 |
| C=C(O)CN1C=CCC1 | CC(=O)CN1C=CCC1 | -8.7 | -9.7 |